Geometry (calculated, gas phase, Å, at the energy minimum):

20
C7H10ClNO
H 0.5012 -1.5517 0.2424
H 0.0301 2.3604 1.8116
N 0.2753 -0.8059 -1.7498
H -1.5064 1.7295 2.6237
O -1.1938 0.9295 -2.3720
C 0.1169 0.6057 -0.2120
Cl 3.0685 -2.1998 -0.9797
H -2.6060 -0.1624 -0.0538
H -1.6600 -1.3095 0.8822
H 2.7180 -0.5300 0.6370
C 2.3574 -0.6747 -0.3780
C -2.0232 -0.2806 0.8611
H -2.6823 -0.1359 1.7134
H 0.3293 -1.4980 -2.4787
C -0.8911 0.7026 0.8882
H 0.8056 1.4504 -0.1878
C -0.4339 0.3586 -1.6388
H 2.7212 0.1209 -1.0225
C 0.8547 -0.7553 -0.4126
C -0.7814 1.6459 1.8263
SMILES: C=C(C)[C@@H]1C(=O)N[C@H]1CCl

41
C17H18FN5
H 4.4972 2.9948 -0.8162
H 1.9508 0.3010 0.3543
H -0.8660 3.5671 0.7985
H 2.2081 0.3632 -1.9560
N 1.4112 2.2798 0.2433
C -2.0021 -1.2621 1.2329
H -1.5099 -0.3746 3.1443
H -3.5212 -3.9079 -2.4830
H 3.6236 2.3123 1.3806
C -0.7291 0.7764 1.5320
C -3.0544 -3.0504 -0.5448
C 0.1343 2.1114 -0.4441
C 3.7292 1.5418 0.6215
C 2.3752 1.2283 -0.0319
C 4.6321 1.9475 -0.5466
C -1.1449 -0.0235 -0.7105
C -3.2444 -3.2669 0.8364
H -0.2644 1.5193 2.1651
H -0.1671 4.2351 -0.6820
H 5.6872 1.7636 -0.3675
H -1.6535 3.2837 -0.7623
C -2.7069 -2.3537 1.7349
C -1.8671 -1.1361 -0.1886
N 2.7002 1.0926 -1.4633
H -2.8311 -2.4856 2.8029
N -4.3038 -5.0700 -1.0107
C 4.0991 1.0738 -1.6598
C -3.6356 -4.0287 -1.4132
H 1.8116 3.1672 -0.0419
C -0.6925 3.3777 -0.2601
C -0.5939 0.9127 0.1156
H 4.3812 1.3589 -2.6704
H 4.1257 0.6464 1.0946
F 4.6326 -0.2261 -1.4854
C -3.9875 -4.4328 1.1931
N -2.3846 -2.0179 -1.0601
N -4.4864 -5.2824 0.3438
H 0.2762 1.9431 -1.5192
H -4.1660 -4.6564 2.2389
H -1.0537 0.0497 -1.7865
C -1.4093 -0.2723 2.0716
SMILES: C[C@@H](N[C@@H]1CC[C@@H](F)N1)c1ccc2cc3cnncc3nc2c1